A relaxed molecule, calculated positions (Å). Atoms in no particular order

atom x y z
H1 0.009 0.889 1.153
H2 -1.930 2.149 0.238
H3 0.317 3.286 0.087
C4 0.901 1.356 -0.770
C5 0.056 2.650 -0.756
C6 -1.174 1.772 -0.442
H7 1.916 1.383 -0.378
N8 -0.469 -0.700 -0.136
H9 0.296 -2.530 -0.743
O10 -2.477 -0.401 0.836
H11 -3.212 -0.934 1.159
H12 2.925 -2.799 1.506
O13 2.473 -2.665 0.663
H14 0.040 3.244 -1.665
C15 -1.572 -1.301 0.391
O16 1.191 -1.385 1.991
C17 -0.197 0.712 0.096
C18 1.435 -1.844 0.909
H19 1.326 -1.145 -1.093
H20 -1.645 1.415 -1.357
C21 0.651 -1.577 -0.358
O22 -1.759 -2.497 0.440
H23 0.901 0.923 -1.769

Bonds of each atom but hydrogen, with their lengths:
C4: C5 1.546, H7 1.088, C17 1.540, H23 1.089
C5: H3 1.088, C4 1.546, C6 1.543, H14 1.086
C6: H2 1.084, C5 1.543, C17 1.539, H20 1.089
N8: C15 1.362, C17 1.457, C21 1.440
O10: H11 0.964, C15 1.352
O13: H12 0.966, C18 1.346
C15: N8 1.362, O10 1.352, O22 1.212
O16: C18 1.200
C17: H1 1.091, C4 1.540, C6 1.539, N8 1.457
C18: O13 1.346, O16 1.200, C21 1.514
C21: N8 1.440, H9 1.087, C18 1.514, H19 1.087
O22: C15 1.212

Double bonds: C15=O22, O16=C18

SMILES: O=C(O)CN(C(=O)O)C1CCC1

Atoms in the order of the SMILES: O16, C18, O13, C21, N8, C15, O22, O10, C17, C6, C5, C4